## Acidities (computed, isolated molecules, 298.15 K, from a machine-learned potential, ±0.02 eV)

### FC(F)c1ncn[nH]1

{"ion_formed": "FC(F)c1ncn[n-]1", "atom": "N", "deprotonation_enthalpy_ev": 14.484}

### CC(=O)C=C(O)NC(C)=O

{"ion_formed": "CC(=O)C=C([O-])NC(C)=O", "atom": "O", "deprotonation_enthalpy_ev": 14.217}
{"ion_formed": "CC(=O)C=C(O)[N-]C(C)=O", "atom": "N", "deprotonation_enthalpy_ev": 14.661}

### C=C(C)CC(CN)OC(C)=O

{"ion_formed": "C=C(C)CC(CN)OC([CH2-])=O", "atom": "C", "deprotonation_enthalpy_ev": 15.890}
{"ion_formed": "C=C(C)CC(C[NH-])OC(C)=O", "atom": "N", "deprotonation_enthalpy_ev": 16.858}